**Calculated acidities (isolated molecules, 298.15 K, machine-learned potential, ±1.9 kJ/mol)**

NC1=CC2CCC1C2:

ion formed	atom	deprotonation enthalpy (kJ/mol)
[NH-]C1=CC2CCC1C2	N	1550.9

OC1=CC2CCC1C2:

ion formed	atom	deprotonation enthalpy (kJ/mol)
[O-]C1=CC2CCC1C2	O	1478.1

OCC1=CC2CCC1C2:

ion formed	atom	deprotonation enthalpy (kJ/mol)
[O-]CC1=CC2CCC1C2	O	1562.6